**Isomers, calculated (gas phase, 298.15 K)**

C3H5BrN2O2 (±1.5 kJ/mol):

isomer: enthalpy above the lowest of these (kJ/mol)
- NC(=O)C[C@H](Br)N=O: 0
- NCC(=O)O/N=C\Br: 1
- O=[N+]([O-])C/N=C/CBr: 158
- O=[N+]([O-])C/C=N/CBr: 162

C6H11ClOS (±1.7 kJ/mol):

- CCCOC(=S)CCCl: 0
- C[S@](=O)[C@@H]1CC[C@@H](Cl)C1: 17
- C=C(C)C[C@H](Cl)[S@@](C)=O: 87
- CSCC[C@H](Cl)[C@H]1CO1: 89
- C=C[C@H](Cl)CC[S@](C)=O: 91

C9H16S (±0.8 kJ/mol):

- C=CCS/C=C/C(C)(C)C: 0
- C=CCS/C=C\C(C)(C)C: 8

C7H17N3O2S (±2 kJ/mol):

- CN(C)N1CCN(S(C)(=O)=O)CC1: 0
- CSCO[C@H]1COCCN[C@H]1NN: 48